Calculated deprotonation enthalpies (isolated molecules, 298.15 K, from a machine-learned potential, ±2 kJ/mol)

C=CCNC(=O)OCN(C)C

ion formed: atom, deprotonation enthalpy (kJ/mol)
C=CC[N-]C(=O)OCN(C)C: N, 1494

C=CCNC(=O)OCNC(C)=O

C=CC[N-]C(=O)OCNC(C)=O: N, 1463
C=CCNC(=O)OC[N-]C(C)=O: N, 1491
C=CCNC(=O)OCNC([CH2-])=O: C, 1549

C=CCNC(=O)OCO

C=CC[N-]C(=O)OCO: N, 1470

C=CCNC(=O)OCOC

C=CC[N-]C(=O)OCOC: N, 1485

C=CCNC(=O)OCS(C)(=O)=O

C=CC[N-]C(=O)OCS(C)(=O)=O: N, 1432
C=CCNC(=O)OCS([CH2-])(=O)=O: C, 1511
C=CCNC(=O)O[CH-]S(C)(=O)=O: C, 1526

C=CCNC(=O)OCSC

C=CC[N-]C(=O)OCSC: N, 1476

C=CCNC(=O)OCc1ccccc1

C=CC[N-]C(=O)OCc1ccccc1: N, 1489

C=CCOC(=O)NCC(=O)O

C=CCOC(=O)NCC(=O)[O-]: O, 1387
C=CCOC(=O)[N-]CC(=O)O: N, 1423
C=CCOC(=O)N[CH-]C(=O)O: C, 1496

C=CCOC(=O)NCC(=O)OC

C=CCOC(=O)[N-]CC(=O)OC: N, 1484
C=CCOC(=O)N[CH-]C(=O)OC: C, 1510

C=CCOC(=O)NCC(C)=O

C=CCOC(=O)[N-]CC(C)=O: N, 1468
C=CCOC(=O)N[CH-]C(C)=O: C, 1480
C=CCOC(=O)NCC([CH2-])=O: C, 1489

C=CCOC(=O)NCC(C)C

C=CCOC(=O)[N-]CC(C)C: N, 1497